Computed positions (Å), molecules relaxed and distorted. Atoms in the order of the SMILES, hydrogens last

C/C(=C\c1ccc(C)cc1)[N+](=O)[O-]

0.36 eV higher:
24
positions
C -2.78 -1.01 -0.67
C -1.62 -1.45 -1.52
C -0.29 -1.08 -1.43
C 0.33 -0.26 -0.42
C -0.03 -0.28 0.96
C 0.61 0.50 1.83
C 1.64 1.37 1.50
C 2.31 2.29 2.46
C 2.04 1.39 0.15
C 1.38 0.60 -0.78
N -2.00 -2.32 -2.62
O -1.15 -2.68 -3.43
O -3.16 -2.72 -2.66
H -3.61 -0.66 -1.31
H -2.42 -0.15 -0.03
H -3.15 -1.75 -0.05
H 0.30 -1.48 -2.25
H -0.83 -0.94 1.30
H 0.32 0.48 2.88
H 2.23 1.85 3.49
H 1.84 3.25 2.46
H 3.35 2.40 2.18
H 2.85 2.06 -0.18
H 1.67 0.56 -1.84

Relaxed:
24
positions
C -2.75 -0.98 -0.68
C -1.60 -1.43 -1.51
C -0.31 -1.10 -1.44
C 0.32 -0.25 -0.42
C -0.05 -0.28 0.93
C 0.61 0.53 1.86
C 1.64 1.38 1.47
C 2.32 2.28 2.46
C 2.02 1.39 0.13
C 1.38 0.57 -0.80
N -1.98 -2.34 -2.62
O -1.13 -2.68 -3.43
O -3.15 -2.71 -2.64
H -3.58 -0.67 -1.31
H -2.44 -0.14 -0.06
H -3.12 -1.78 -0.03
H 0.33 -1.48 -2.22
H -0.82 -0.95 1.27
H 0.32 0.48 2.90
H 2.24 1.88 3.47
H 1.86 3.27 2.46
H 3.37 2.40 2.23
H 2.83 2.03 -0.20
H 1.70 0.58 -1.83

COC(=O)/C=C(/C)c1ccncc1

Relaxed:
24
positions
C 2.72 -1.65 -2.60
O 1.84 -0.52 -2.52
C 1.17 -0.43 -1.35
O 1.30 -1.23 -0.45
C 0.31 0.77 -1.36
C -0.52 1.12 -0.36
C -1.31 2.39 -0.44
C -0.75 0.31 0.86
C -1.46 -0.88 0.83
C -1.70 -1.55 2.01
N -1.28 -1.13 3.21
C -0.59 0.01 3.23
C -0.31 0.77 2.10
H 2.16 -2.58 -2.50
H 3.47 -1.60 -1.82
H 3.18 -1.59 -3.58
H 0.40 1.40 -2.23
H -1.07 3.03 0.41
H -2.38 2.17 -0.38
H -1.11 2.93 -1.36
H -1.82 -1.28 -0.11
H -2.26 -2.48 2.01
H -0.25 0.34 4.20
H 0.25 1.69 2.19

1.76 eV higher:
24
positions
C 2.67 -1.68 -2.59
O 1.89 -0.49 -2.55
C 1.18 -0.49 -1.32
O 1.25 -1.24 -0.41
C 0.31 0.78 -1.35
C -0.50 1.18 -0.40
C -1.23 2.44 -0.48
C -0.77 0.34 0.85
C -1.51 -0.93 0.83
C -1.78 -1.53 2.02
N -1.29 -1.10 3.15
C -0.57 0.09 3.23
C -0.28 0.87 2.16
H 2.14 -2.56 -2.49
H 3.48 -1.64 -1.89
H 3.15 -1.58 -3.55
H 0.37 1.43 -2.35
H -1.10 3.04 0.41
H -2.30 2.22 -0.37
H -1.11 2.96 -1.30
H -1.77 -1.26 -0.11
H -2.23 -2.50 2.01
H -0.19 0.29 4.15
H 0.24 1.80 2.23